Reaction enthalpies from bond strengths, computed (isolated molecules, 298.15 K, bond dissociation enthalpies in kcal/mol, ±0.6 kcal/mol)

NC(=O)CC(=O)Oc1ccccc1 + OO (hydrogen peroxide) -> NC(=O)CC(=O)OO + Oc1ccccc1 (phenol); broken O-C in NC(=O)CC(=O)Oc1ccccc1 102.4, O-O in OO (hydrogen peroxide) 50.1; formed O-O in NC(=O)CC(=O)OO 47.1, C-O in Oc1ccccc1 (phenol) 111.3; ΔH 152.5 - 158.4 = -5.9 kcal/mol